Bonds broken and formed, computed (isolated molecules, 298.15 K, bond dissociation enthalpies in kJ/mol, machine-learned potential, ±1.9 kJ/mol)

CNC(=O)N[SiH3] + chlorine (ClCl) -> O=C(N[SiH3])NCCl + hydrogen chloride (Cl)
Broken: C-H in CNC(=O)N[SiH3] 393.9, Cl-Cl in chlorine (ClCl) 242.0
Formed: C-Cl in O=C(N[SiH3])NCCl 332.2, H-Cl in hydrogen chloride (Cl) 431.1
ΔH = 635.9 - 763.3 = -127.4 kJ/mol